## Enthalpies of isomers (calculated, isolated molecules, 298.15 K, machine-learned potential, ±0.02 eV)

### C11H14BrN3O2S

| isomer | enthalpy above the lowest of these (eV) |
| --- | --- |
| CC(=O)N[C@H]1CS[C@H](OCc2cnccn2)[C@@H]1Br | 0.079 |
| CC(=O)N[C@H]1CS[C@@H](OCc2cnccn2)[C@H]1Br | 0.051 |
| CC(=O)N[C@H]1CS[C@H](OCc2cnccn2)[C@H]1Br | 0.042 |
| CC(=O)N[C@H]1CS[C@@H](OCc2cnccn2)[C@@H]1Br | 0.000 |

### C7H8BrF3

| isomer | enthalpy above the lowest of these (eV) |
| --- | --- |
| C#CCCC[C@H](Br)C(F)(F)F | 1.484 |
| C#CC[C@H](Br)CCC(F)(F)F | 1.278 |
| CC#C[C@H](Br)CCC(F)(F)F | 1.233 |
| FC(F)(F)[C@H]1CCC=C[C@@H]1Br | 0.000 |

### C6H9F2NO

| isomer | enthalpy above the lowest of these (eV) |
| --- | --- |
| C=C(C)C[C@H](N=O)C(F)F | 2.550 |
| C=C[C@H](OC(C)=N)C(F)F | 0.588 |
| N[C@]12CC[C@@H](C(F)F)[C@H]1O2 | 0.410 |
| CC(=O)C/C=N/CC(F)F | 0.312 |
| CC/C=N/C(=O)CC(F)F | 0.000 |